Conformers of N=C(Cc1ccccc1)OCCC(=O)O, calculated (isolated molecules, atoms numbered as in the SMILES, hydrogens last, from a machine-learned potential, ±0.4 kJ/mol)

conformer: shape, ΔE (kJ/mol)
1: N1-C2-C3-C4 -2°; C2-C3-C4-C5 -89°; N1-C2-O10-C11 -3°; C2-O10-C11-C12 -178°; O10-C11-C12-C13 68°, 0.00
2: N1-C2-C3-C4 2°; C2-C3-C4-C5 80°; N1-C2-O10-C11 -6°; C2-O10-C11-C12 -75°; O10-C11-C12-C13 -50°, 0.15
3: N1-C2-C3-C4 1°; C2-C3-C4-C5 -83°; N1-C2-O10-C11 -2°; C2-O10-C11-C12 -179°; O10-C11-C12-C13 60°, 2.06
4: N1-C2-C3-C4 0°; C2-C3-C4-C5 89°; N1-C2-O10-C11 0°; C2-O10-C11-C12 -180°; O10-C11-C12-C13 -180°, 2.46
5: N1-C2-C3-C4 3°; C2-C3-C4-C5 -99°; N1-C2-O10-C11 -10°; C2-O10-C11-C12 -93°; O10-C11-C12-C13 64°, 3.38